Effects of one substituent (computed, isolated molecules, 298.15 K, machine-learned potential, ±2 kJ/mol):

**Bond dissociation enthalpy**

substituent,molecule,product,bond dissociation enthalpy (kJ/mol)
bromo,CC(CCCO)OC(=O)CBr,CC([O])CCCO + O=[C]CBr,413.7
chloro,CC(CCCO)OC(=O)CCl,CC([O])CCCO + O=[C]CCl,416.0
H,CC(=O)OC(C)CCCO,C[C]=O + CC([O])CCCO,416.8
trifluoromethoxy,CC(CCCO)OC(=O)COC(F)(F)F,CC([O])CCCO + O=[C]COC(F)(F)F,421.6
2-thienyl,CC(CCCO)OC(=O)Cc1cccs1,CC([O])CCCO + O=[C]Cc1cccs1,422.7
methoxymethyl,COCCC(=O)OC(C)CCCO,COCC[C]=O + CC([O])CCCO,425.5

substituent,molecule,product,bond dissociation enthalpy (kJ/mol)
tert-butyl,CC(=O)CNc1cccc(C(C)(C)C)c1,CC(=O)C[NH] + CC(C)(C)c1c[c]ccc1,422.9
isopropyl,CC(=O)CNc1cccc(C(C)C)c1,CC(=O)C[NH] + CC(C)c1c[c]ccc1,423.1
methyl,CC(=O)CNc1cccc(C)c1,CC(=O)C[NH] + Cc1c[c]ccc1,423.2
hydroxymethyl,CC(=O)CNc1cccc(CO)c1,CC(=O)C[NH] + OCc1c[c]ccc1,423.9
methoxy,COc1cccc(NCC(C)=O)c1,COc1c[c]ccc1 + CC(=O)C[NH],424.9
bromo,CC(=O)CNc1cccc(Br)c1,CC(=O)C[NH] + Brc1c[c]ccc1,426.9
formyl,CC(=O)CNc1cccc(C=O)c1,CC(=O)C[NH] + O=Cc1c[c]ccc1,429.9
nitro,CC(=O)CNc1cccc([N+](=O)[O-])c1,CC(=O)C[NH] + O=[N+]([O-])c1c[c]ccc1,432.5

**Deprotonation enthalpy**

substituent,molecule,product,deprotonation enthalpy (kJ/mol)
carboxy,C=COC(=O)CC(=O)O,C=COC(=O)[CH-]C(=O)O,1374.4
methoxycarbonyl,C=COC(=O)CC(=O)OC,C=COC(=O)[CH-]C(=O)OC,1427.1
dihydroxyboryl,C=COC(=O)CB(O)O,C=COC(=O)[CH-]B(O)O,1433.5
difluoromethyl,C=COC(=O)CC(F)F,C=COC(=O)[CH-]C(F)F,1444.8
4-methylphenyl,C=COC(=O)Cc1ccc(C)cc1,C=COC(=O)[CH-]c1ccc(C)cc1,1447.7
trifluoromethoxy,C=COC(=O)COC(F)(F)F,C=COC(=O)[CH-]OC(F)(F)F,1462.4
benzyl,C=COC(=O)CCc1ccccc1,C=COC(=O)[CH-]Cc1ccccc1,1495.2
aminomethyl,C=COC(=O)CCN,C=COC(=O)[CH-]CN,1501.4